Calculated bond strengths (gas phase, 298.15 K, some bonds left out, ±0.5 kcal/mol):

NC(=O)C1CCCSC1

bond	radicals formed	bond dissociation enthalpy (kcal/mol)
C-C	N[C]=O + [CH]1CCCSC1	85.2
C-H	NC(=O)[C]1CCCSC1 + [H]	91.5
C-H	NC(=O)C1[CH]SCCC1 + [H]	92.3
C-H	NC(=O)C1CC[CH]SC1 + [H]	93.7
C-H	NC(=O)C1C[CH]CSC1 + [H]	98.1
C-N	[NH2] + O=[C]C1CCCSC1	98.3
C-H	NC(=O)C1[CH]CCSC1 + [H]	99.7
N-H	[NH]C(=O)C1CCCSC1 + [H]	111.4

NCC=CCBr

bond	radicals formed	bond dissociation enthalpy (kcal/mol)
C-Br	[CH2]C=CCN + [Br]	56.6
C-N	[NH2] + [CH2]C=CCBr	70.1
C-H	N[CH]C=CCBr + [H]	75.7
C-H	NCC=C[CH]Br + [H]	86.6
C-C	[CH2]N + [CH]=CCBr	94.6
N-H	[NH]CC=CCBr + [H]	100.3
C-C	[CH]=CCN + [CH2]Br	101.3
C-H	NCC=[C]CBr + [H]	107.4
C-H	NC[C]=CCBr + [H]	108.6

CC(=O)C=C(O)C1CO1

bond	radicals formed	bond dissociation enthalpy (kcal/mol)
C-C	[CH3] + O=[C]C=C(O)C1CO1	89.4
C-H	[CH2]C(=O)C=C(O)C1CO1 + [H]	96.0
O-H	CC(=O)C=C([O])C1CO1 + [H]	96.9
C-H	CC(=O)C=C(O)[C]1CO1 + [H]	97.2
C-H	CC(=O)C=C(O)C1[CH]O1 + [H]	105.0
C-C	C[C]=O + [CH]=C(O)C1CO1	109.0
C-H	CC(=O)[C]=C(O)C1CO1 + [H]	117.6
C-O	CC(=O)C=[C]C1CO1 + [OH]	119.9